# Bond dissociation enthalpy by substituent, computed (gas phase, 298.15 K, ±0.03 eV)

{"substituent": "fluoro", "molecule": "O=C(CF)CCc1ccccc1", "product": "O=C([CH]Cc1ccccc1)CF + [H]", "bond_dissociation_enthalpy_ev": 3.940}
{"substituent": "nitro", "molecule": "O=C(CCc1ccccc1)C[N+](=O)[O-]", "product": "O=C([CH]Cc1ccccc1)C[N+](=O)[O-] + [H]", "bond_dissociation_enthalpy_ev": 3.958}
{"substituent": "H", "molecule": "CC(=O)CCc1ccccc1", "product": "CC(=O)[CH]Cc1ccccc1 + [H]", "bond_dissociation_enthalpy_ev": 3.984}
{"substituent": "propargyl", "molecule": "C#CCCC(=O)CCc1ccccc1", "product": "C#CCCC(=O)[CH]Cc1ccccc1 + [H]", "bond_dissociation_enthalpy_ev": 3.987}
{"substituent": "vinyl", "molecule": "C=CCC(=O)CCc1ccccc1", "product": "C=CCC(=O)[CH]Cc1ccccc1 + [H]", "bond_dissociation_enthalpy_ev": 3.998}
{"substituent": "carboxymethyl", "molecule": "O=C(O)CCC(=O)CCc1ccccc1", "product": "O=C(O)CCC(=O)[CH]Cc1ccccc1 + [H]", "bond_dissociation_enthalpy_ev": 4.003}
{"substituent": "cyclopropyl", "molecule": "O=C(CCc1ccccc1)CC1CC1", "product": "O=C([CH]Cc1ccccc1)CC1CC1 + [H]", "bond_dissociation_enthalpy_ev": 4.004}
{"substituent": "nitrooxy", "molecule": "O=C(CCc1ccccc1)CO[N+](=O)[O-]", "product": "O=C([CH]Cc1ccccc1)CO[N+](=O)[O-] + [H]", "bond_dissociation_enthalpy_ev": 4.014}

{"substituent": "aminomethyl", "molecule": "NCc1nc2ccc([N+](=O)[O-])cc2[nH]1", "product": "NCc1nc2c[c]c([N+](=O)[O-])cc2[nH]1 + [H]", "bond_dissociation_enthalpy_ev": 5.011}
{"substituent": "hydroxymethyl", "molecule": "O=[N+]([O-])c1ccc2nc(CO)[nH]c2c1", "product": "O=[N+]([O-])c1[c]cc2nc(CO)[nH]c2c1 + [H]", "bond_dissociation_enthalpy_ev": 5.013}
{"substituent": "methyl", "molecule": "Cc1nc2ccc([N+](=O)[O-])cc2[nH]1", "product": "Cc1nc2c[c]c([N+](=O)[O-])cc2[nH]1 + [H]", "bond_dissociation_enthalpy_ev": 5.015}
{"substituent": "methylthio", "molecule": "CSc1nc2ccc([N+](=O)[O-])cc2[nH]1", "product": "CSc1nc2c[c]c([N+](=O)[O-])cc2[nH]1 + [H]", "bond_dissociation_enthalpy_ev": 5.017}
{"substituent": "acetyl", "molecule": "CC(=O)c1nc2ccc([N+](=O)[O-])cc2[nH]1", "product": "CC(=O)c1nc2c[c]c([N+](=O)[O-])cc2[nH]1 + [H]", "bond_dissociation_enthalpy_ev": 5.021}
{"substituent": "methoxycarbonyl", "molecule": "COC(=O)c1nc2ccc([N+](=O)[O-])cc2[nH]1", "product": "COC(=O)c1nc2c[c]c([N+](=O)[O-])cc2[nH]1 + [H]", "bond_dissociation_enthalpy_ev": 5.021}
{"substituent": "carboxy", "molecule": "O=C(O)c1nc2ccc([N+](=O)[O-])cc2[nH]1", "product": "O=C(O)c1nc2c[c]c([N+](=O)[O-])cc2[nH]1 + [H]", "bond_dissociation_enthalpy_ev": 5.030}
{"substituent": "nitro", "molecule": "O=[N+]([O-])c1ccc2nc([N+](=O)[O-])[nH]c2c1", "product": "O=[N+]([O-])c1[c]cc2nc([N+](=O)[O-])[nH]c2c1 + [H]", "bond_dissociation_enthalpy_ev": 5.033}

{"substituent": "methyl", "molecule": "Cc1cccc(C(=O)NCC2CC2)c1", "product": "Cc1cccc(C(=O)[N]CC2CC2)c1 + [H]", "bond_dissociation_enthalpy_ev": 4.592}
{"substituent": "dimethylamino", "molecule": "CN(C)c1cccc(C(=O)NCC2CC2)c1", "product": "CN(C)c1cccc(C(=O)[N]CC2CC2)c1 + [H]", "bond_dissociation_enthalpy_ev": 4.595}
{"substituent": "vinyl", "molecule": "C=Cc1cccc(C(=O)NCC2CC2)c1", "product": "C=Cc1cccc(C(=O)[N]CC2CC2)c1 + [H]", "bond_dissociation_enthalpy_ev": 4.598}
{"substituent": "amino", "molecule": "Nc1cccc(C(=O)NCC2CC2)c1", "product": "Nc1cccc(C(=O)[N]CC2CC2)c1 + [H]", "bond_dissociation_enthalpy_ev": 4.599}
{"substituent": "ethynyl", "molecule": "C#Cc1cccc(C(=O)NCC2CC2)c1", "product": "C#Cc1cccc(C(=O)[N]CC2CC2)c1 + [H]", "bond_dissociation_enthalpy_ev": 4.601}
{"substituent": "acetyl", "molecule": "CC(=O)c1cccc(C(=O)NCC2CC2)c1", "product": "CC(=O)c1cccc(C(=O)[N]CC2CC2)c1 + [H]", "bond_dissociation_enthalpy_ev": 4.608}
{"substituent": "hydroxymethyl", "molecule": "O=C(NCC1CC1)c1cccc(CO)c1", "product": "O=C([N]CC1CC1)c1cccc(CO)c1 + [H]", "bond_dissociation_enthalpy_ev": 4.613}
{"substituent": "carboxy", "molecule": "O=C(O)c1cccc(C(=O)NCC2CC2)c1", "product": "O=C(O)c1cccc(C(=O)[N]CC2CC2)c1 + [H]", "bond_dissociation_enthalpy_ev": 4.623}